Conformers (calculated, gas phase, atoms numbered as in the SMILES, hydrogens last, from a machine-learned potential, ±0.1 kcal/mol)

**O=C(CCl)CC(=O)c1ccc(F)cc1**

conformer: shape, energy above the lowest (kcal/mol)
1: O1-C2-C3-Cl4 -151°; O1-C2-C5-C6 -122°; C2-C5-C6-O7 12°; C5-C6-C8-C9 179°, 0.00
2: O1-C2-C3-Cl4 150°; O1-C2-C5-C6 117°; C2-C5-C6-O7 -5°; C5-C6-C8-C9 0°, 0.00
3: O1-C2-C3-Cl4 112°; O1-C2-C5-C6 98°; C2-C5-C6-O7 87°; C5-C6-C8-C9 13°, 0.63
4: O1-C2-C3-Cl4 -7°; O1-C2-C5-C6 99°; C2-C5-C6-O7 91°; C5-C6-C8-C9 13°, 1.08

**COC[C@@H]1N[C@H]1S(C)(=O)=O**

1: C1-O2-C3-C4 177°; O2-C3-C4-N5 152°; N5-C6-S7-C8 142°, 0.00
2: C1-O2-C3-C4 179°; O2-C3-C4-N5 -89°; N5-C6-S7-C8 -85°, 0.67
3: C1-O2-C3-C4 179°; O2-C3-C4-N5 154°; N5-C6-S7-C8 -83°, 0.88